# Electron affinities of radicals, calculated (isolated molecules, 298.15 K, from a machine-learned potential, ±2 kJ/mol)

radical                     anion                        electron affinity (kJ/mol)
C[C](O)C(=O)OCCO            C[C-](O)C(=O)OCCO            155.5
CC([O])C(=O)OCCO            CC([O-])C(=O)OCCO            250.1
C[C](O)C(=O)OCCc1ccccc1     C[C-](O)C(=O)OCCc1ccccc1     124.9
CC([O])C(=O)OCCc1ccccc1     CC([O-])C(=O)OCCc1ccccc1     235.3
C[C](O)C(=O)OCO             C[C-](O)C(=O)OCO             143.0
CC([O])C(=O)OCO             CC([O-])C(=O)OCO             235.4
C[C](O)C(=O)OCS             C[C-](O)C(=O)OCS             135.8
CC([O])C(=O)OCS             CC([O-])C(=O)OCS             251.5
CC(O)C(=O)OC[S]             CC(O)C(=O)OC[S-]             255.6
C[C](O)C(=O)OCS(C)(=O)=O    C[C-](O)C(=O)OCS(C)(=O)=O    186.6
CC([O])C(=O)OCS(C)(=O)=O    CC([O-])C(=O)OCS(C)(=O)=O    303.0
CC(O)C(=O)O[CH]S(C)(=O)=O   CC(O)C(=O)O[CH-]S(C)(=O)=O   234.9
[CH2]S(=O)(=O)COC(=O)C(C)O  [CH2-]S(=O)(=O)COC(=O)C(C)O  262.7
C[C](O)C(=O)OC[N+](=O)[O-]  C[C-](O)C(=O)OC[N+](=O)[O-]  168.4
CC([O])C(=O)OC[N+](=O)[O-]  CC([O-])C(=O)OC[N+](=O)[O-]  283.8